Calculated torsional profiles (gas phase, the rest relaxed at each angle, atoms numbered as in the SMILES, hydrogens last, machine-learned potential, ±0.4 kJ/mol)

C#CC1=C[C@@H]1c1ccccc1:

C4-C5-C6-C7 angle (degrees): torsional energy (kJ/mol)
-165: 4.5
-150: 7.4
-135: 9.9
-120: 10.8
-105: 10.0
-90: 7.7
-75: 4.8
-60: 2.2
-45: 0.5
-30: 0.0
-15: 0.5
0: 2.1
15: 4.6
30: 7.5
45: 9.8
60: 10.8
75: 10.0
90: 7.7
105: 4.7
120: 2.1
135: 0.5
150: 0.0
165: 0.5
180: 2.0

C#CC[C@@H]1C=CC2=CC=C[C@@H]21:

C2-C3-C4-C5 angle (degrees): torsional energy (kJ/mol)
-165: 1.8
-150: 6.9
-135: 12.9
-120: 15.3
-105: 12.7
-90: 6.8
-75: 1.4
-60: 0.0
-45: 3.6
-30: 10.8
-15: 18.3
0: 21.9
15: 19.8
30: 13.9
45: 8.6
60: 7.7
75: 12.5
90: 21.4
105: 30.0
120: 33.6
135: 29.6
150: 19.7
165: 8.9
180: 1.9

CC#C[C@@H](C)N:

C3-C4-N6-H14 angle (degrees): torsional energy (kJ/mol)
-165: 6.6
-150: 8.6
-135: 10.5
-120: 10.5
-105: 8.0
-90: 4.3
-75: 1.2
-60: 0.0
-45: 1.3
-30: 4.6
-15: 8.4
0: 10.4
15: 9.7
30: 7.2
45: 5.2
60: 4.9
75: 7.1
90: 11.1
105: 15.4
120: 17.3
135: 15.5
150: 11.8
165: 8.3
180: 6.4

NCc1cc(=O)cco1:

N1-C2-C3-C4 angle (degrees): torsional energy (kJ/mol)
-165: 11.6
-150: 7.1
-135: 3.9
-120: 2.8
-105: 3.8
-90: 5.6
-75: 8.8
-60: 9.1
-45: 6.1
-30: 2.4
-15: 0.0
0: 0.0
15: 0.0
30: 2.4
45: 6.1
60: 9.1
75: 8.8
90: 5.6
105: 3.8
120: 2.8
135: 3.9
150: 7.1
165: 11.6
180: 14.8

C[C@@H](O)S:

C1-C2-S4-H10 angle (degrees): torsional energy (kJ/mol)
-165: 10.2
-150: 13.4
-135: 15.5
-120: 14.9
-105: 11.5
-90: 6.6
-75: 2.2
-60: 0.0
-45: 0.6
-30: 3.6
-15: 8.2
0: 12.5
15: 14.8
30: 14.4
45: 12.3
60: 10.0
75: 8.5
90: 8.0
105: 7.9
120: 7.5
135: 6.4
150: 5.4
165: 5.5
180: 7.3